**Calculated bonds broken and formed (isolated molecules, 298.15 K, bond dissociation enthalpies in kcal/mol, ±0.5 kcal/mol)**

C=C(C)C=CC(=O)C[N+](=O)[O-] + S (hydrogen sulfide) → C=C(C)S + C=CC(=O)C[N+](=O)[O-]: ΔH 11.3 kcal/mol
  broken: C-C in C=C(C)C=CC(=O)C[N+](=O)[O-] 115.3, S-H in S (hydrogen sulfide) 90.9
  formed: C-S in C=C(C)S 84.4, C-H in C=CC(=O)C[N+](=O)[O-] 110.5